## Calculated reaction energies (isolated molecules, 298.15 K, ±0.5 kcal/mol)

| reaction | ΔH (kcal/mol) |
| --- | --- |
| C=C(C)CN=C=S + hydrogen chloride, Cl = CC(C)(Cl)CN=C=S | -17.7 |
| C=C(C)CN=C=S + hydrogen chloride, Cl = CC(CCl)CN=C=S | -13.8 |
| C=C(C)CN=C=S + hydrogen, [H][H] = CC(C)CN=C=S | -29.5 |
| C=C(C)CN=C=S + bromine, BrBr = CC(Br)(CBr)CN=C=S | -28.8 |
| CC(CF)N=[N+]=[N-] + methane, C = CC(C)N=[N+]=[N-] + fluoromethane, CF | 4.7 |
| CC(CF)N=[N+]=[N-] + chlorine, ClCl = [N-]=[N+]=NC(CF)CCl + hydrogen chloride, Cl | -26.3 |
| CC(CF)N=[N+]=[N-] + methane, C = ethane, CC + [N-]=[N+]=NCCF | 6.1 |
| CC(CF)N=[N+]=[N-] + hydrogen, [H][H] = CC(N)CF + nitrogen, N#N | -77.4 |